# Conformers of CS[C@H]1CCc2cccc(S[C@@H]3CCSCC[C@H]3F)c21 (calculated, isolated molecules, atoms numbered as in the SMILES, hydrogens last, from a machine-learned potential, ±0.1 kcal/mol)

conformer: shape, relative energy (kcal/mol)
1: C1-S2-C3-C4 80°; C9-C10-S11-C12 59°; C10-S11-C12-C13 -143°, 0.00
2: C1-S2-C3-C4 78°; C9-C10-S11-C12 10°; C10-S11-C12-C13 -162°, 1.13
3: C1-S2-C3-C4 -165°; C9-C10-S11-C12 -104°; C10-S11-C12-C13 -160°, 1.21
4: C1-S2-C3-C4 79°; C9-C10-S11-C12 -103°; C10-S11-C12-C13 -160°, 1.46
5: C1-S2-C3-C4 78°; C9-C10-S11-C12 -82°; C10-S11-C12-C13 68°, 2.39